Computed positions (bohr), a relaxed molecule. Atoms in the order of the SMILES, hydrogens last

| atom | x (bohr) | y (bohr) | z (bohr) |
| --- | --- | --- | --- |
| C1 | -2.119 | 1.633 | -3.100 |
| O2 | -0.822 | -0.173 | -1.641 |
| C3 | -0.638 | 0.573 | 0.916 |
| C4 | 0.904 | -1.388 | 2.289 |
| N5 | 3.473 | -1.401 | 1.289 |
| H6 | -2.195 | 0.933 | -5.027 |
| H7 | -4.047 | 1.911 | -2.403 |
| H8 | -1.141 | 3.454 | -3.075 |
| H9 | 0.293 | 2.418 | 1.047 |
| H10 | -2.530 | 0.723 | 1.748 |
| H11 | 0.968 | -0.889 | 4.287 |
| H12 | -0.067 | -3.209 | 2.121 |
| H13 | 4.509 | -2.768 | 2.126 |
| H14 | 3.408 | -1.810 | -0.576 |

Bonds of each atom but hydrogen, with their lengths:
C1: O2 2.659, H6 2.052, H7 2.069, H8 2.067
O2: C1 2.659, C3 2.670
C3: O2 2.670, C4 2.848, H9 2.071, H10 2.072
C4: C3 2.848, N5 2.757, H11 2.060, H12 2.071
N5: C4 2.757, H13 1.909, H14 1.910

SMILES: COCCN